# Enthalpies of homolysis, computed (isolated molecules, 298.15 K, some bonds left out, ±0.019 eV)

## CCCC(=O)NCS

bond	radicals formed	enthalpy of homolysis (eV)
N-H	CCCC(=O)[N]CS + hydrogen atom, [H]	4.668
C-H	[CH2]CCC(=O)NCS + hydrogen atom, [H]	4.406
C-H	C[CH]CC(=O)NCS + hydrogen atom, [H]	4.314
C-N	CCC[C]=O + [NH]CS	4.192
C-H	CC[CH]C(=O)NCS + hydrogen atom, [H]	4.085
C-H	CCCC(=O)N[CH]S + hydrogen atom, [H]	3.998
C-N	CCCC([NH])=O + [CH2]S	3.929
C-C	methyl radical, [CH3] + [CH2]CC(=O)NCS	3.897
C-C	[CH2]CC + O=[C]NCS	3.873
S-H	CCCC(=O)NC[S] + hydrogen atom, [H]	3.836
C-C	ethyl radical, [CH2]C + [CH2]C(=O)NCS	3.717
C-S	[CH2]NC(=O)CCC + sulfanyl radical, [SH]	3.001

## ethyloxirane, CCC1CO1

bond	radicals formed	enthalpy of homolysis (eV)
C-H	CCC1[CH]O1 + hydrogen atom, [H]	4.493
C-H	CC[C]1CO1 + hydrogen atom, [H]	4.446
C-H	[CH2]CC1CO1 + hydrogen atom, [H]	4.414
C-H	C[CH]C1CO1 + hydrogen atom, [H]	4.193
C-C	ethyl radical, [CH2]C + [CH]1CO1	4.154
C-C	methyl radical, [CH3] + [CH2]C1CO1	3.802

## pyrrolidine, C1CCNC1

bond	radicals formed	enthalpy of homolysis (eV)
C-H	[CH]1CCNC1 + hydrogen atom, [H]	4.218
N-H	C1CC[N]C1 + hydrogen atom, [H]	3.962
C-H	[CH]1CCCN1 + hydrogen atom, [H]	3.925

## CS(=O)COB(O)O

bond	radicals formed	enthalpy of homolysis (eV)
B-O	CS(=O)CO[B]O + hydroxyl radical, [OH]	6.467
O-H	CS(=O)COB([O])O + hydrogen atom, [H]	5.160
C-H	[CH2]S(=O)COB(O)O + hydrogen atom, [H]	4.453
C-O	[CH2]S(C)=O + [O]B(O)O	4.234
C-H	CS(=O)[CH]OB(O)O + hydrogen atom, [H]	4.143
C-S	methyl radical, [CH3] + O=[S]COB(O)O	2.536
C-S	C[S]=O + [CH2]OB(O)O	2.315